## Conformers, calculated (gas phase, atoms numbered as in the SMILES, hydrogens last, from a machine-learned potential, ±0.004 eV)

### COC(=O)[C@H]1CCS[C@@H]2CSCC[C@@H]21

conformer,shape,ΔE (eV)
1,C1-O2-C3-O4 0°; O2-C3-C5-C6 122°; C3 on C5 equatorial; C10 on C9 axial; C13 on C14 equatorial; S8 on C9 equatorial; C5 on C14 axial,0.000
2,C1-O2-C3-O4 1°; O2-C3-C5-C6 -59°; C3 on C5 equatorial; C10 on C9 axial; C13 on C14 equatorial; S8 on C9 equatorial; C5 on C14 axial,0.012
3,C1-O2-C3-O4 0°; O2-C3-C5-C6 47°; C3 on C5 axial; C10 on C9 equatorial; C13 on C14 axial; S8 on C9 axial; C5 on C14 equatorial,0.042
4,C1-O2-C3-O4 0°; O2-C3-C5-C6 -175°; C3 on C5 axial; C10 on C9 equatorial; C13 on C14 axial; S8 on C9 axial; C5 on C14 equatorial,0.052

### C=C/C=C(/C(=O)S)S(C)(=O)=O

conformer,shape,ΔE (eV)
1,C1-C2-C3-C4 -179°; C3-C4-C5-O6 -144°; C4-C5-S7-H16 -175°; C3-C4-S8-C9 109°,0.000
2,C1-C2-C3-C4 179°; C3-C4-C5-O6 10°; C4-C5-S7-H16 -173°; C3-C4-S8-C9 -107°,0.040
3,C1-C2-C3-C4 180°; C3-C4-C5-O6 130°; C4-C5-S7-H16 -11°; C3-C4-S8-C9 -106°,0.068

19
C=C/C=C(/C(=O)S)S(C)(=O)=O conformer 1, 0.000 eV
C -1.3396 2.2870 -2.0863
C -0.6427 1.2294 -1.6475
C -0.8784 0.7226 -0.3096
C -0.2983 -0.3017 0.3494
C -0.6549 -0.5949 1.7689
O 0.1455 -0.9847 2.5816
S -2.3739 -0.3314 2.1651
S 0.9126 -1.4106 -0.3413
C 2.4135 -0.9654 0.4671
O 1.0615 -1.1134 -1.7354
O 0.5374 -2.7272 0.0691
H -1.1844 2.6866 -3.0771
H -2.0816 2.7692 -1.4634
H 0.0883 0.7417 -2.2711
H -1.6280 1.2739 0.2524
H -2.1816 -0.5969 3.4621
H 2.6627 0.0577 0.1998
H 3.1610 -1.6548 0.0789
H 2.2810 -1.0872 1.5370

19
C=C/C=C(/C(=O)S)S(C)(=O)=O conformer 2, 0.040 eV
C 1.4485 0.4639 -3.0976
C 0.8690 0.7351 -1.9184
C 0.1572 -0.3155 -1.2233
C -0.4880 -0.3187 -0.0350
C -1.0875 -1.6368 0.3800
O -0.8382 -2.6476 -0.2344
S -2.1584 -1.6773 1.8004
S -0.6268 1.1006 1.0108
C 0.4852 0.7386 2.3327
O -1.9596 1.1181 1.5362
O -0.1231 2.2510 0.3238
H 1.9937 1.2219 -3.6400
H 1.3862 -0.5218 -3.5398
H 0.9251 1.7184 -1.4823
H 0.1353 -1.2761 -1.7299
H -2.1907 -3.0158 1.7454
H 1.4924 0.6637 1.9327
H 0.4051 1.5798 3.0185
H 0.1748 -0.1815 2.8202

19
C=C/C=C(/C(=O)S)S(C)(=O)=O conformer 3, 0.068 eV
C 0.5678 -3.0956 0.9376
C 0.0493 -1.8635 0.8405
C 0.7531 -0.8425 0.0880
C 0.4220 0.4422 -0.1469
C 1.2454 1.2927 -1.0631
O 0.7573 1.9355 -1.9588
S 3.0071 1.3257 -0.8282
S -0.9918 1.2841 0.5283
C -2.1023 1.4275 -0.8314
O -1.6017 0.4411 1.5135
O -0.5348 2.5900 0.8904
H 1.5097 -3.3478 0.4680
H 0.0629 -3.8730 1.4909
H -0.8833 -1.6098 1.3173
H 1.6791 -1.1774 -0.3731
H 3.0228 0.6887 0.3468
H -1.6041 1.9678 -1.6298
H -2.4028 0.4311 -1.1432
H -2.9556 1.9832 -0.4469

### C=C/C=C(\C(=O)S)S(C)(=O)=O

conformer,shape,ΔE (eV)
1,C1-C2-C3-C4 -180°; C3-C4-C5-O6 -121°; C4-C5-S7-H16 -180°; C3-C4-S8-C9 110°,0.000
2,C1-C2-C3-C4 179°; C3-C4-C5-O6 30°; C4-C5-S7-H16 -178°; C3-C4-S8-C9 -119°,0.008
3,C1-C2-C3-C4 179°; C3-C4-C5-O6 114°; C4-C5-S7-H16 -3°; C3-C4-S8-C9 -110°,0.022
4,C1-C2-C3-C4 -37°; C3-C4-C5-O6 112°; C4-C5-S7-H16 -179°; C3-C4-S8-C9 -110°,0.136

19
C=C/C=C(\C(=O)S)S(C)(=O)=O conformer 1, 0.000 eV
C 0.7519 -3.0887 1.3398
C 0.6881 -1.7530 1.2728
C 0.2920 -1.0838 0.0480
C 0.1946 0.2414 -0.1460
C 0.4823 1.3162 0.8517
O -0.3463 2.1252 1.1912
S 2.1566 1.3234 1.4285
S -0.2983 0.8256 -1.7480
C -1.9153 1.4775 -1.4911
O 0.5773 1.9090 -2.0783
O -0.4036 -0.3151 -2.6087
H 1.0399 -3.5912 2.2507
H 0.5175 -3.7021 0.4802
H 0.9284 -1.1527 2.1394
H 0.0290 -1.7132 -0.7957
H 1.9601 2.3714 2.2391
H -2.2080 1.9124 -2.4446
H -1.8656 2.2330 -0.7130
H -2.5807 0.6645 -1.2162

19
C=C/C=C(\C(=O)S)S(C)(=O)=O conformer 2, 0.008 eV
C -1.4104 -2.3859 2.2175
C -1.0774 -1.1601 1.7894
C -0.5381 -0.9823 0.4569
C -0.1717 0.1733 -0.1355
C -0.2152 1.4922 0.5613
O -0.0554 1.5800 1.7569
S -0.5294 2.9294 -0.4429
S 0.3309 0.0598 -1.8319
C 1.9976 0.6383 -1.8097
O 0.3487 -1.3258 -2.1937
O -0.4542 0.9897 -2.5895
H -1.8208 -2.5437 3.2034
H -1.2740 -3.2538 1.5859
H -1.1984 -0.2964 2.4241
H -0.4529 -1.8764 -0.1514
H -0.4204 3.7212 0.6328
H 2.3297 0.6166 -2.8455
H 2.5949 -0.0323 -1.1991
H 2.0162 1.6561 -1.4290

19
C=C/C=C(\C(=O)S)S(C)(=O)=O conformer 3, 0.022 eV
C -3.2760 0.8918 -0.0155
C -1.9510 1.0839 0.0084
C -1.0267 -0.0215 -0.1659
C 0.3119 0.0707 -0.1770
C 1.1099 1.3221 0.0113
O 1.8169 1.4944 0.9738
S 1.0141 2.5548 -1.2559
S 1.2686 -1.3982 -0.4345
C 2.0171 -1.6998 1.1317
O 0.3550 -2.4662 -0.7128
O 2.2970 -1.0568 -1.3710
H -3.6921 -0.0947 -0.1709
H -3.9654 1.7113 0.1197
H -1.5470 2.0755 0.1650
H -1.4495 -1.0129 -0.2882
H 0.2272 1.8526 -2.0782
H 1.2362 -1.9221 1.8531
H 2.5887 -0.8234 1.4220
H 2.6651 -2.5615 0.9847

19
C=C/C=C(\C(=O)S)S(C)(=O)=O conformer 4, 0.136 eV
C -0.8056 -2.7354 0.2562
C -1.5509 -1.8335 -0.3892
C -1.0914 -0.4954 -0.7580
C -0.2936 0.2991 -0.0321
C 0.2521 0.0164 1.3333
O 1.4271 -0.1808 1.5331
S -0.9766 0.0748 2.5992
S 0.1605 1.8818 -0.6934
C 1.8736 1.6948 -1.0641
O -0.5525 2.0644 -1.9221
O 0.0321 2.8293 0.3724
H -1.1985 -3.7156 0.4814
H 0.2140 -2.5263 0.5502
H -2.5468 -2.0997 -0.7201
H -1.4250 -0.0952 -1.7095
H -0.1041 -0.2007 3.5772
H 2.2076 2.6732 -1.4033
H 1.9823 0.9544 -1.8511
H 2.3956 1.3945 -0.1602